Geometry (computed, gas phase, Å, at the energy minimum):

**O=C(O)[C@@H]1CCC[C@@H](Br)C1, C7H11BrO2**

Rotational constants (GHz): 1.617, 0.534, 0.481

21
O=C(O)[C@@H]1CCC[C@@H](Br)C1 C7H11BrO2
O 2.8548 -1.0890 0.3491
C 2.0224 -0.5363 1.0206
O 2.1138 -0.4603 2.3655
C 0.7672 0.1185 0.5114
C -0.4576 -0.7129 0.9187
C -1.7382 -0.0772 0.3900
C -1.6810 0.1050 -1.1211
C -0.4504 0.8776 -1.5634
Br -0.6177 2.7657 -1.0243
C 0.8316 0.2928 -0.9996
H 2.9274 -0.9202 2.6068
H 0.6911 1.0953 0.9950
H -0.3504 -1.7216 0.5073
H -0.4942 -0.8051 2.0033
H -1.8853 0.8940 0.8666
H -2.5963 -0.6963 0.6521
H -1.6214 -0.8782 -1.6001
H -2.5814 0.5927 -1.4916
H -0.3981 0.9395 -2.6462
H 1.6870 0.9045 -1.2805
H 0.9769 -0.6887 -1.4596

**O=C(O)[C@@H]1CCC[C@H](Br)C1, C7H11BrO2**

Rotational constants (GHz): 1.660, 0.465, 0.385

21
O=C(O)[C@@H]1CCC[C@H](Br)C1 C7H11BrO2
O -0.2102 3.0808 0.0793
C -0.7489 2.1645 -0.4834
O -1.5313 2.3403 -1.5702
C -0.6346 0.7092 -0.1115
C -0.0295 0.5316 1.2741
C 0.1112 -0.9477 1.6116
C 0.9509 -1.6770 0.5639
C 0.3381 -1.4829 -0.8087
Br 1.4243 -2.3897 -2.1580
C 0.2037 -0.0179 -1.1774
H -1.5275 3.2878 -1.7562
H -1.6463 0.2929 -0.1337
H 0.9500 1.0138 1.2926
H -0.6430 1.0415 2.0167
H -0.8797 -1.4077 1.6672
H 0.5687 -1.0662 2.5938
H 1.9662 -1.2733 0.5563
H 1.0234 -2.7396 0.7920
H -0.6299 -1.9789 -0.8681
H -0.2547 0.0872 -2.1590
H 1.1991 0.4314 -1.2214

**O=C(O)[C@@H]1CCC[C@H](C(=O)O)C1, C8H12O4**

Rotational constants (GHz): 1.615, 0.552, 0.450

24
O=C(O)[C@@H]1CCC[C@H](C(=O)O)C1 C8H12O4
O 1.5044 -0.3681 -2.8327
C 1.9006 0.1089 -1.8017
O 3.1844 0.4933 -1.6291
C 1.0835 0.3289 -0.5566
C 1.5031 -0.6762 0.5244
C 0.6726 -0.4786 1.7864
C -0.8186 -0.5833 1.4929
C -1.2267 0.4177 0.4208
C -2.6944 0.3084 0.1004
O -3.4299 -0.5781 0.4474
O -3.1171 1.3407 -0.6621
C -0.4050 0.2230 -0.8597
H 3.6387 0.2930 -2.4571
H 1.3170 1.3333 -0.1910
H 1.3484 -1.6883 0.1391
H 2.5654 -0.5655 0.7386
H 0.9578 -1.2164 2.5366
H 0.8940 0.5055 2.2098
H -1.4032 -0.4191 2.3979
H -1.0607 -1.5888 1.1429
H -1.0568 1.4371 0.7818
H -4.0522 1.1788 -0.8391
H -0.6131 -0.7637 -1.2796
H -0.6920 0.9575 -1.6104

**O=C(O)[C@@H]1CCC[C@@H](Cc2ccccc2)C1, C14H18O2**

Rotational constants (GHz): 1.178, 0.260, 0.245

34
O=C(O)[C@@H]1CCC[C@@H](Cc2ccccc2)C1 C14H18O2
O 2.1694 -2.5759 -0.5815
C 1.2471 -3.1883 -0.1083
O 0.8949 -4.4106 -0.5657
C 0.3788 -2.7469 1.0478
C -1.1133 -2.8573 0.7112
C -1.5248 -1.8055 -0.3119
C -1.1904 -0.4025 0.1828
C 0.2953 -0.2614 0.5011
C 0.6337 1.1308 1.0422
C 0.3619 2.2271 0.0492
C -0.7232 3.0887 0.1972
C -0.9912 4.0713 -0.7517
C -0.1729 4.2045 -1.8667
C 0.9165 3.3525 -2.0241
C 1.1792 2.3737 -1.0737
C 0.7351 -1.3326 1.4977
H 1.5158 -4.6166 -1.2758
H 0.6032 -3.4534 1.8523
H -1.3453 -3.8609 0.3593
H -1.6748 -2.6963 1.6348
H -1.0042 -1.9901 -1.2571
H -2.5919 -1.8901 -0.5213
H -1.4835 0.3428 -0.5581
H -1.7691 -0.1931 1.0906
H 0.8593 -0.4094 -0.4244
H 1.6893 1.1484 1.3252
H 0.0554 1.3085 1.9533
H -1.3651 2.9887 1.0635
H -1.8388 4.7294 -0.6199
H -0.3792 4.9656 -2.6058
H 1.5608 3.4516 -2.8864
H 2.0284 1.7138 -1.2012
H 0.2348 -1.1496 2.4542
H 1.8091 -1.2569 1.6712

**O=C(O)[C@@H]1CCC[C@H](O)C1, C7H12O3**

Rotational constants (GHz): 2.040, 1.165, 0.959

22
O=C(O)[C@@H]1CCC[C@H](O)C1 C7H12O3
O 1.1397 1.7279 1.2168
C 0.2330 1.8891 0.4330
O -0.5672 2.9675 0.5027
C -0.1687 0.9688 -0.6888
C -1.4451 0.2069 -0.2876
C -1.1423 -0.8899 0.7261
C -0.1486 -1.8849 0.1412
C 1.1707 -1.2140 -0.2316
O 1.9292 -0.9225 0.9283
C 0.9431 0.0073 -1.1268
H -0.2638 3.4845 1.2600
H -0.4175 1.6253 -1.5245
H -1.8568 -0.2471 -1.1924
H -2.1896 0.9086 0.0880
H -2.0659 -1.3959 1.0075
H -0.7284 -0.4562 1.6406
H 0.0675 -2.6843 0.8492
H -0.5819 -2.3426 -0.7540
H 1.7704 -1.9259 -0.8027
H 1.7759 -0.0018 1.1740
H 0.6599 -0.3632 -2.1147
H 1.8865 0.5422 -1.2442

**O=C(O)[C@@H]1CCC[C@@H](c2ccccc2)C1, C13H16O2**

Rotational constants (GHz): 1.386, 0.326, 0.296

31
O=C(O)[C@@H]1CCC[C@@H](c2ccccc2)C1 C13H16O2
O 2.5793 -1.5474 1.0988
C 2.7293 -0.3936 1.4090
O 3.5267 -0.0307 2.4386
C 2.1172 0.8056 0.7212
C 1.4255 1.7392 1.7217
C 0.1557 1.1052 2.2770
C -0.8034 0.7352 1.1509
C -0.1428 -0.2218 0.1547
C -1.0738 -0.6078 -0.9672
C -1.4292 -1.9416 -1.1611
C -2.2831 -2.3138 -2.1953
C -2.7946 -1.3512 -3.0566
C -2.4479 -0.0160 -2.8747
C -1.5966 0.3503 -1.8393
C 1.1589 0.3799 -0.3881
H 3.8933 -0.8508 2.7920
H 2.9656 1.3392 0.2827
H 1.1639 2.6592 1.1931
H 2.1130 2.0069 2.5219
H -0.3253 1.7896 2.9766
H 0.4135 0.2053 2.8447
H -1.7090 0.2759 1.5501
H -1.1130 1.6462 0.6291
H 0.1184 -1.1365 0.6923
H -1.0282 -2.6957 -0.4959
H -2.5449 -3.3543 -2.3278
H -3.4553 -1.6370 -3.8627
H -2.8405 0.7404 -3.5401
H -1.3371 1.3936 -1.7119
H 1.6435 -0.3380 -1.0496
H 0.9211 1.2647 -0.9843